Conformers, computed (gas phase, atoms numbered as in the SMILES, hydrogens last, from a machine-learned potential, ±0.4 kJ/mol)

**C=Cc1cccc(C(=O)NCCO)c1**

conformer: shape | relative energy (kJ/mol)
1: C1-C2-C3-C4 169°; C6-C7-C8-O9 154°; C7-C8-N10-C11 174°; C8-N10-C11-C12 69°; N10-C11-C12-O13 -84°; hydrogen bond O13-H···O9 1.85 Å | 0.0
2: C1-C2-C3-C4 -11°; C6-C7-C8-O9 -156°; C7-C8-N10-C11 -176°; C8-N10-C11-C12 -69°; N10-C11-C12-O13 85°; hydrogen bond O13-H···O9 1.86 Å | 0.1
3: C1-C2-C3-C4 164°; C6-C7-C8-O9 -26°; C7-C8-N10-C11 -173°; C8-N10-C11-C12 -69°; N10-C11-C12-O13 86°; hydrogen bond O13-H···O9 1.86 Å | 1.0
4: C1-C2-C3-C4 -9°; C6-C7-C8-O9 -158°; C7-C8-N10-C11 176°; C8-N10-C11-C12 151°; N10-C11-C12-O13 58° | 4.4
5: C1-C2-C3-C4 -175°; C6-C7-C8-O9 160°; C7-C8-N10-C11 -175°; C8-N10-C11-C12 -83°; N10-C11-C12-O13 -61° | 5.2

**C=Cc1cccc(C(=O)NCCl)c1**

1: C1-C2-C3-C4 -175°; C6-C7-C8-O9 156°; C7-C8-N10-C11 172°; C8-N10-C11-Cl12 -93° | 0.0
2: C1-C2-C3-C4 9°; C6-C7-C8-O9 -155°; C7-C8-N10-C11 -172°; C8-N10-C11-Cl12 94° | 0.2
3: C1-C2-C3-C4 -4°; C6-C7-C8-O9 -25°; C7-C8-N10-C11 172°; C8-N10-C11-Cl12 -94° | 0.6
4: C1-C2-C3-C4 -172°; C6-C7-C8-O9 -25°; C7-C8-N10-C11 171°; C8-N10-C11-Cl12 -92° | 0.7
5: C1-C2-C3-C4 -168°; C6-C7-C8-O9 -40°; C7-C8-N10-C11 -11°; C8-N10-C11-Cl12 106° | 10.7

**C=Cc1cccc(C(=O)NCN)c1**

1: C1-C2-C3-C4 -10°; C6-C7-C8-O9 -158°; C7-C8-N10-C11 177°; C8-N10-C11-N12 -67°; N10-C11-N12-H23 -58° | 0.0
2: C1-C2-C3-C4 -173°; C6-C7-C8-O9 -23°; C7-C8-N10-C11 -176°; C8-N10-C11-N12 67°; N10-C11-N12-H23 -61° | 0.6
3: C1-C2-C3-C4 10°; C6-C7-C8-O9 -22°; C7-C8-N10-C11 -178°; C8-N10-C11-N12 -71°; N10-C11-N12-H23 -55° | 1.4
4: C1-C2-C3-C4 -175°; C6-C7-C8-O9 159°; C7-C8-N10-C11 -174°; C8-N10-C11-N12 73°; N10-C11-N12-H23 169° | 4.4